Computed bond dissociation enthalpies (gas phase, 298.15 K, some bonds left out, ±0.5 kcal/mol)

C=CC(F)OC=CS

bond,radicals formed,bond dissociation enthalpy (kcal/mol)
C-C,[CH]=C + F[CH]OC=CS,103.3
C-F,C=C[CH]OC=CS + [F],102.4
C-O,C=C[CH]F + [O]C=CS,45.4
C-O,C=CC([O])F + [CH]=CS,98.7
C-S,[CH]=COC(F)C=C + [SH],88.8
C-H,[CH]=CC(F)OC=CS + [H],111.8
C-H,C=[C]C(F)OC=CS + [H],111.8
C-H,C=C[C](F)OC=CS + [H],88.2
C-H,C=CC(F)O[C]=CS + [H],110.6
C-H,C=CC(F)OC=[C]S + [H],106.3
S-H,C=CC(F)OC=C[S] + [H],77.7

O=CCO

bond,radicals formed,bond dissociation enthalpy (kcal/mol)
C-C,[CH]=O + [CH2]O,81.6
C-O,[CH2]C=O + [OH],88.3
C-H,O=[C]CO + [H],91.5
C-H,O=C[CH]O + [H],79.5
O-H,[O]CC=O + [H],108.6

CC(=O)C(N)C(=O)NCN

bond,radicals formed,bond dissociation enthalpy (kcal/mol)
C-C,[CH3] + NCNC(=O)C(N)[C]=O,88.7
C-C,C[C]=O + N[CH]C(=O)NCN,72.7
C-N,CC(=O)[CH]C(=O)NCN + [NH2],79.6
C-N,CC(=O)C(N)[C]=O + [NH]CN,102.3
C-N,CC(=O)C(N)C([NH])=O + [CH2]N,95.5
C-N,[CH2]NC(=O)C(N)C(C)=O + [NH2],82.1
C-H,[CH2]C(=O)C(N)C(=O)NCN + [H],95.7
C-H,CC(=O)[C](N)C(=O)NCN + [H],78.4
N-H,CC(=O)C([NH])C(=O)NCN + [H],102.1
N-H,CC(=O)C(N)C(=O)[N]CN + [H],112.3
C-H,CC(=O)C(N)C(=O)N[CH]N + [H],92.8
N-H,CC(=O)C(N)C(=O)NC[NH] + [H],102.9

C[Si](C)(C)n1nccn1

bond,radicals formed,bond dissociation enthalpy (kcal/mol)
C-Si,[CH3] + C[Si](C)n1nccn1,96.5
C-H,[CH2][Si](C)(C)n1nccn1 + [H],102.0
C-H,C[Si](C)(C)n1n[c]cn1 + [H],119.0

C=CC(O)CC=O

bond,radicals formed,bond dissociation enthalpy (kcal/mol)
C-C,[CH]=C + O=CC[CH]O,96.7
C-O,C=C[CH]CC=O + [OH],82.7
C-C,C=C[CH]O + [CH2]C=O,65.8
C-C,[CH2]C(O)C=C + [CH]=O,86.0
C-H,[CH]=CC(O)CC=O + [H],111.3
C-H,C=[C]C(O)CC=O + [H],109.7
C-H,C=C[C](O)CC=O + [H],80.9
O-H,C=CC([O])CC=O + [H],109.3
C-H,C=CC(O)[CH]C=O + [H],93.4
C-H,C=CC(O)C[C]=O + [H],90.0

CSc1ccnc(C(C)C)c1

bond,radicals formed,bond dissociation enthalpy (kcal/mol)
C-S,[CH3] + CC(C)c1cc([S])ccn1,71.0
C-S,C[S] + CC(C)c1c[c]ccn1,86.7
C-C,CSc1c[c]ncc1 + C[CH]C,97.8
C-C,C[CH]c1cc(SC)ccn1 + [CH3],77.7
C-H,[CH2]Sc1ccnc(C(C)C)c1 + [H],94.7
C-H,CSc1[c]cnc(C(C)C)c1 + [H],113.1
C-H,CSc1c[c]nc(C(C)C)c1 + [H],106.5
C-H,CSc1ccnc([C](C)C)c1 + [H],86.7
C-H,[CH2]C(C)c1cc(SC)ccn1 + [H],102.3
C-H,CSc1[c]c(C(C)C)ncc1 + [H],112.3

Fc1cnccc1Cl

bond,radicals formed,bond dissociation enthalpy (kcal/mol)
C-F,[F] + Clc1[c]cncc1,124.6
C-Cl,Fc1[c]ccnc1 + [Cl],96.0
C-H,Fc1[c]nccc1Cl + [H],108.3
C-H,Fc1cn[c]cc1Cl + [H],108.7
C-H,Fc1cnc[c]c1Cl + [H],114.7

C=CC(OC(=O)Cc1ccccc1)C(=O)OC

bond,radicals formed,bond dissociation enthalpy (kcal/mol)
C-C,[CH]=C + COC(=O)[CH]OC(=O)Cc1ccccc1,94.0
C-O,C=C[CH]C(=O)OC + [O]C(=O)Cc1ccccc1,69.4
C-O,C=CC([O])C(=O)OC + O=[C]Cc1ccccc1,103.0
C-C,C=CC(O[C]=O)C(=O)OC + [CH2]c1ccccc1,83.0
C-C,[CH2]C(=O)OC(C=C)C(=O)OC + [c]1ccccc1,99.2
C-C,C=C[CH]OC(=O)Cc1ccccc1 + CO[C]=O,75.9
C-O,C=CC([C]=O)OC(=O)Cc1ccccc1 + C[O],101.0
C-O,C=CC(OC(=O)Cc1ccccc1)C([O])=O + [CH3],89.8
C-H,[CH]=CC(OC(=O)Cc1ccccc1)C(=O)OC + [H],112.4
C-H,C=[C]C(OC(=O)Cc1ccccc1)C(=O)OC + [H],111.3
C-H,C=C[C](OC(=O)Cc1ccccc1)C(=O)OC + [H],81.6
C-H,C=CC(OC(=O)[CH]c1ccccc1)C(=O)OC + [H],85.0
C-H,C=CC(OC(=O)Cc1[c]cccc1)C(=O)OC + [H],113.2
C-H,C=CC(OC(=O)Cc1c[c]ccc1)C(=O)OC + [H],112.7
C-H,C=CC(OC(=O)Cc1cc[c]cc1)C(=O)OC + [H],112.9
C-H,[CH2]OC(=O)C(C=C)OC(=O)Cc1ccccc1 + [H],100.6